# Dissociation curves of acetaldehyde, CC=O and formamide, NC=O, C···O (calculated, isolated molecules, molecules kept rigid in the shapes that they have in contact, zero with the same shapes far apart, ±0.4 kJ/mol)

distance (Å)  interaction energy (kJ/mol)
2.38          -12
2.58          -22
2.78          -25
2.98          -23
3.18          -21
3.48          -16
3.78          -13
4.28          -8
4.78          -6
5.78          -3
6.78          -2
8.78          -1